## Conformers of COCC[C@@H](C)OC(=O)Cc1ccncc1 (calculated, isolated molecules, atoms numbered as in the SMILES, hydrogens last, machine-learned potential, ±0.1 kcal/mol)

conformer  shape                                                                                     relative energy (kcal/mol)
1          C1-O2-C3-C4 177°; O2-C3-C4-C5 -56°; C3-C4-C5-C6 -177°; C4-C5-O7-C8 149°; C5-O7-C8-O9 6°   0.00
2          C1-O2-C3-C4 -178°; O2-C3-C4-C5 -179°; C3-C4-C5-C6 179°; C4-C5-O7-C8 140°; C5-O7-C8-O9 8°  1.32
3          C1-O2-C3-C4 -180°; O2-C3-C4-C5 56°; C3-C4-C5-C6 60°; C4-C5-O7-C8 156°; C5-O7-C8-O9 -3°    2.38
4          C1-O2-C3-C4 -80°; O2-C3-C4-C5 -178°; C3-C4-C5-C6 176°; C4-C5-O7-C8 100°; C5-O7-C8-O9 6°   2.58